Isomers of C15H21N3O4 (computed, gas phase, 298.15 K, machine-learned potential, ±0.014 eV)

isomer: ΔH relative to the lowest isomer listed (eV)
- CCO[C@@H](CO)[C@]1(C#Cc2c[nH]cn2)NCC[C@@H]1C(=O)OC: 0.028
- CCO[C@@H](CO)[C@@]1(C#Cc2c[nH]cn2)NCC[C@H]1C(=O)OC: 0.018
- CCO[C@@H](CO)[C@]1(C#Cc2c[nH]cn2)NCC[C@H]1C(=O)OC: 0.016
- CCO[C@@H](CO)[C@@]1(C#Cc2c[nH]cn2)NCC[C@@H]1C(=O)OC: 0.000